Geometry and vibrations, calculated (gas phase, Å, at the energy minimum)

O=C(O)C(=O)Br, C2HBrO3

Frequencies (harmonic, cm-1): 73, 185, 338, 393, 401, 548, 642, 712, 775, 975, 1208, 1377, 1785, 1869, 3719
Zero-point energy: 90 kJ/mol
Entropy at 298.15 K (vibrations below 60 cm^-1 counted as 60): 335.3 J/(mol K)
Rotational constants (GHz): 4.969, 1.507, 1.156

7
C2HBrO3
O 1.155 1.115 -0.018
Br -1.556 -1.938 -0.272
H 0.561 1.501 0.641
C 0.624 -0.031 -0.438
O 1.113 -0.749 -1.251
O -1.175 0.424 1.073
C -0.722 -0.323 0.264

CS(=O)(=O)c1ccc2cc(S)oc2c1, C9H8O3S2

Frequencies (harmonic, cm-1): 34, 67, 116, 123, 144, 206, 215, 231, 255, 289, 316, 351, 395, 431, 434, 490, 502, 545, 619, 624, 631, 702, 758, 781, 811, 828, 848, 907, 921, 951, 959, 975, 977, 981, 1080, 1108, 1145, 1179, 1201, 1259, 1267, 1323, 1351, 1372, 1389, 1449, 1460, 1462, 1504, 1574, 1627, 1655, 2693, 3059, 3165, 3176, 3199, 3213, 3222, 3269
Zero-point energy: 406 kJ/mol
Entropy at 298.15 K (vibrations below 60 cm^-1 counted as 60): 470.1 J/(mol K)
Rotational constants (GHz): 1.700, 0.251, 0.231

22
C9H8O3S2
O -2.647 0.090 -0.121
H -5.248 0.702 0.479
C -1.302 0.180 0.085
C 1.335 0.769 0.544
C -0.425 -0.887 0.134
C 0.905 -0.553 0.361
C 0.427 1.814 0.495
H -0.738 -1.914 0.025
S -4.810 1.629 -0.381
H 1.861 -2.153 -1.922
C -0.918 1.515 0.258
C -3.121 1.376 -0.058
H 3.431 -2.715 -1.279
H 0.753 2.833 0.649
C -2.133 2.277 0.169
H 3.145 -0.966 -1.513
H -2.266 3.338 0.278
H 2.380 0.952 0.749
S 2.096 -1.853 0.404
O 3.186 -1.434 1.235
O 1.402 -3.079 0.667
C 2.689 -1.920 -1.259